Vibrations of COC(=O)C/C=C/C(=O)CC(C)(C)C, C11H18O3, calculated (isolated molecules, harmonic)

Frequencies (harmonic, cm-1): 23, 28, 35, 43, 94, 135, 148, 156, 178, 190, 234, 240, 275, 281, 296, 308, 323, 358, 388, 399, 435, 449, 543, 562, 593, 642, 720, 767, 820, 883, 917, 924, 940, 953, 956, 965, 970, 1008, 1027, 1055, 1065, 1119, 1159, 1186, 1191, 1219, 1229, 1243, 1272, 1282, 1298, 1318, 1323, 1358, 1392, 1403, 1410, 1434, 1458, 1480, 1485, 1487, 1490, 1492, 1497, 1508, 1512, 1515, 1521, 1698, 1720, 1795, 3022, 3026, 3032, 3037, 3053, 3068, 3099, 3101, 3102, 3105, 3107, 3107, 3115, 3127, 3152, 3163, 3184, 3197
Zero-point energy: 721 kJ/mol
Entropy at 298.15 K (vibrations below 60 cm^-1 counted as 60): 538.3 J/(mol K)
Rotational constants (GHz): 1.219, 0.294, 0.257